## Conformers (computed, isolated molecules, atoms numbered as in the SMILES, hydrogens last, from a machine-learned potential, ±0.1 kcal/mol)

### COCC1=C[C@H](c2ccc(Cl)cc2)C1

conformer: shape | relative energy (kcal/mol)
1: C1-O2-C3-C4 -67°; O2-C3-C4-C5 133°; C5-C6-C7-C8 -37° | 0.00
2: C1-O2-C3-C4 178°; O2-C3-C4-C5 126°; C5-C6-C7-C8 -45° | 0.21
3: C1-O2-C3-C4 66°; O2-C3-C4-C5 -126°; C5-C6-C7-C8 135° | 0.27
4: C1-O2-C3-C4 -178°; O2-C3-C4-C5 1°; C5-C6-C7-C8 -47° | 0.35
5: C1-O2-C3-C4 -178°; O2-C3-C4-C5 -132°; C5-C6-C7-C8 153° | 0.57

### COCC1=C[C@H](c2ccc(N)cc2)C1

1: C1-O2-C3-C4 -66°; O2-C3-C4-C5 132°; C5-C6-C7-C8 150°; C9-C10-N11-H24 -27° | 0.00
2: C1-O2-C3-C4 66°; O2-C3-C4-C5 -126°; C5-C6-C7-C8 -46°; C9-C10-N11-H24 156° | 0.31
3: C1-O2-C3-C4 178°; O2-C3-C4-C5 1°; C5-C6-C7-C8 -37°; C9-C10-N11-H24 27° | 0.42
4: C1-O2-C3-C4 178°; O2-C3-C4-C5 125°; C5-C6-C7-C8 135°; C9-C10-N11-H24 -27° | 0.42
5: C1-O2-C3-C4 -178°; O2-C3-C4-C5 -126°; C5-C6-C7-C8 152°; C9-C10-N11-H24 -27° | 0.70

### COCC1=CCC1

1: C1-O2-C3-C4 66°; O2-C3-C4-C5 -126° | 0.00
2: C1-O2-C3-C4 177°; O2-C3-C4-C5 125° | 0.41
3: C1-O2-C3-C4 -180°; O2-C3-C4-C5 180° | 1.75